## Enthalpies of isomers (calculated, isolated molecules, 298.15 K)

### C11H12SSi (±0.6 kcal/mol)

isomer	relative enthalpy (kcal/mol)
Cc1ccc(-c2ccc([SiH3])s2)cc1	0.0
[SiH3]Cc1cccc(-c2cccs2)c1	3.1
[SiH3][C@H](c1ccccc1)c1cccs1	8.4

### C8H16O3S (±0.5 kcal/mol)

isomer	relative enthalpy (kcal/mol)
C[S@](=O)[C@@H](CC(C)(C)C)C(=O)O	0.0
CS(=O)(=O)[C@@H]1CC[C@@H](CO)CC1	5.4
CO[C@H]1CCC[C@H](S(C)(=O)=O)C1	12.9
CC(C)C[C@H](CC=O)S(C)(=O)=O	13.2
CO[C@](O)(CC1CCC1)[S@@](C)=O	44.4
C=C(C)CC(OC)(OC)[S@](C)=O	54.0

### C11H20N3P (±0.2 kcal/mol)

isomer	relative enthalpy (kcal/mol)
CN[C@H]1C[C@@H](C)[C@H](P(C)C)c2n[nH]cc21	0.0
CN[C@H]1C[C@H](C)[C@@H](P(C)C)c2n[nH]cc21	0.1
CN[C@H]1C[C@@H](C)[C@@H](P(C)C)c2n[nH]cc21	0.7
CN[C@H]1C[C@H](C)[C@H](P(C)C)c2n[nH]cc21	1.2

### C8H13NO (±0.2 kcal/mol)

isomer	relative enthalpy (kcal/mol)
C=C[C@H]1CCC[C@@H]1/C=N/O	0.0
C=C[C@H]1CCC[C@@H]1/C=N\O	0.6
C=C[C@H]1CCC[C@H]1/C=N/O	1.3
C=C[C@H]1CCC[C@H]1/C=N\O	2.0

### C6H12N2O (±0.19 kcal/mol)

isomer	relative enthalpy (kcal/mol)
CC/C(CC(N)=O)=N\C	0.0
CC/C(CC(N)=O)=N/C	1.5

### C15H27N3O4S (±0.3 kcal/mol)

isomer	relative enthalpy (kcal/mol)
CS(=O)(=O)[C@H]1CCCC[C@H]1CCCn1nncc1C[C@@H](O)CO	0.0
CS(=O)(=O)[C@H]1CCCC[C@@H]1CCCn1nncc1C[C@H](O)CO	0.6
CS(=O)(=O)[C@H]1CCCC[C@H]1CCCn1nncc1C[C@H](O)CO	1.3
CS(=O)(=O)[C@H]1CCCC[C@@H]1CCCn1nncc1C[C@@H](O)CO	2.1

### C9H12N2O5 (±0.3 kcal/mol)

isomer	relative enthalpy (kcal/mol)
N#C[C@H]1CCC[C@H](OC[N+](=O)[O-])[C@H]1C(=O)O	0.0
N#C[C@H]1CCC[C@@H](OC[N+](=O)[O-])[C@@H]1C(=O)O	0.2
N#C[C@H]1CCC[C@H](OC[N+](=O)[O-])[C@@H]1C(=O)O	0.7
N#C[C@H]1CCC[C@@H](OC[N+](=O)[O-])[C@H]1C(=O)O	1.0

### C9H14O2 (±0.2 kcal/mol)

isomer	relative enthalpy (kcal/mol)
CC(=O)C[C@H]1CC[C@H]1[C@H]1CO1	0.0
CC(=O)C[C@H]1CC[C@@H]1[C@@H]1CO1	0.9
CC(=O)C[C@H]1CC[C@@H]1[C@H]1CO1	1.2
CC(=O)C[C@H]1CC[C@H]1[C@@H]1CO1	1.3